# Computed bond strengths (isolated molecules, 298.15 K, some bonds left out, ±2 kJ/mol)

## OCCc1nsc(N=Nc2noc(B(O)O)n2)n1

| bond | radicals formed | bond dissociation enthalpy (kJ/mol) |
| --- | --- | --- |
| B-O | O[B]c1nc(N=Nc2nc(CCO)ns2)no1 + hydroxyl radical, [OH] | 637.6 |
| C-B | OCCc1nsc(N=Nc2n[c]on2)n1 + O[B]O | 525.0 |
| O-H | [O]B(O)c1nc(N=Nc2nc(CCO)ns2)no1 + hydrogen atom, [H] | 498.6 |
| C-C | [CH2]CO + OB(O)c1nc(N=Nc2n[c]ns2)no1 | 455.1 |
| O-H | [O]CCc1nsc(N=Nc2noc(B(O)O)n2)n1 + hydrogen atom, [H] | 443.7 |
| C-O | hydroxyl radical, [OH] + [CH2]Cc1nsc(N=Nc2noc(B(O)O)n2)n1 | 399.2 |
| C-H | O[CH]Cc1nsc(N=Nc2noc(B(O)O)n2)n1 + hydrogen atom, [H] | 398.6 |
| C-H | OC[CH]c1nsc(N=Nc2noc(B(O)O)n2)n1 + hydrogen atom, [H] | 381.1 |
| C-C | [CH2]O + [CH2]c1nsc(N=Nc2noc(B(O)O)n2)n1 | 325.7 |
| C-N | [N]=Nc1nc(CCO)ns1 + OB(O)c1n[c]no1 | 307.8 |
| C-N | OCCc1n[c]sn1 + [N]=Nc1noc(B(O)O)n1 | 290.0 |

## OCCc1nscc1F

| bond | radicals formed | bond dissociation enthalpy (kJ/mol) |
| --- | --- | --- |
| C-F | OCCc1[c]csn1 + fluorine atom, [F] | 522.8 |
| C-H | OCCc1ns[c]c1F + hydrogen atom, [H] | 497.8 |
| O-H | [O]CCc1nscc1F + hydrogen atom, [H] | 450.4 |
| C-C | [CH2]CO + Fc1[c]nsc1 | 449.3 |
| C-O | hydroxyl radical, [OH] + [CH2]Cc1nscc1F | 406.1 |
| C-H | O[CH]Cc1nscc1F + hydrogen atom, [H] | 397.2 |
| C-H | OC[CH]c1nscc1F + hydrogen atom, [H] | 378.0 |
| C-C | [CH2]O + [CH2]c1nscc1F | 327.3 |

## OCCc1onnc1F

| bond | radicals formed | bond dissociation enthalpy (kJ/mol) |
| --- | --- | --- |
| C-F | OCCc1[c]nno1 + fluorine atom, [F] | 537.9 |
| O-H | [O]CCc1onnc1F + hydrogen atom, [H] | 444.2 |
| C-H | O[CH]Cc1onnc1F + hydrogen atom, [H] | 401.0 |
| C-O | hydroxyl radical, [OH] + [CH2]Cc1onnc1F | 397.9 |
| C-H | OC[CH]c1onnc1F + hydrogen atom, [H] | 374.4 |
| C-C | [CH2]O + [CH2]c1onnc1F | 309.4 |

## OCCn1cccn1

| bond | radicals formed | bond dissociation enthalpy (kJ/mol) |
| --- | --- | --- |
| C-H | OCCn1c[c]cn1 + hydrogen atom, [H] | 505.7 |
| C-H | OCCn1[c]ccn1 + hydrogen atom, [H] | 501.1 |
| C-H | OCCn1cc[c]n1 + hydrogen atom, [H] | 492.9 |
| O-H | [O]CCn1cccn1 + hydrogen atom, [H] | 451.4 |
| C-N | [CH2]CO + C1=C[N]N=C1 | 414.1 |
| C-O | hydroxyl radical, [OH] + [CH2]Cn1cccn1 | 409.2 |
| C-H | O[CH]Cn1cccn1 + hydrogen atom, [H] | 394.7 |
| C-H | OC[CH]n1cccn1 + hydrogen atom, [H] | 393.0 |
| C-C | [CH2]O + [CH2]n1cccn1 | 349.1 |

## OCCn1ccnc1

| bond | radicals formed | bond dissociation enthalpy (kJ/mol) |
| --- | --- | --- |
| C-H | OCCn1[c]cnc1 + hydrogen atom, [H] | 502.0 |
| C-H | OCCn1c[c]nc1 + hydrogen atom, [H] | 490.3 |
| C-H | OCCn1[c]ncc1 + hydrogen atom, [H] | 489.2 |
| O-H | [O]CCn1ccnc1 + hydrogen atom, [H] | 447.2 |
| C-H | OC[CH]n1ccnc1 + hydrogen atom, [H] | 401.3 |
| C-O | hydroxyl radical, [OH] + [CH2]Cn1ccnc1 | 400.6 |
| C-H | O[CH]Cn1ccnc1 + hydrogen atom, [H] | 400.0 |
| C-N | [CH2]CO + C1=CN=C[N]1 | 346.7 |
| C-C | [CH2]O + [CH2]n1ccnc1 | 343.4 |

## OCCn1ccnc1O

| bond | radicals formed | bond dissociation enthalpy (kJ/mol) |
| --- | --- | --- |
| C-H | OCCn1[c]cnc1O + hydrogen atom, [H] | 504.9 |
| C-O | OCCn1[c]ncc1 + hydroxyl radical, [OH] | 501.4 |
| C-H | OCCn1c[c]nc1O + hydrogen atom, [H] | 493.5 |
| O-H | [O]CCn1ccnc1O + hydrogen atom, [H] | 447.8 |
| C-O | hydroxyl radical, [OH] + [CH2]Cn1ccnc1O | 402.2 |
| C-H | OC[CH]n1ccnc1O + hydrogen atom, [H] | 401.3 |
| C-H | O[CH]Cn1ccnc1O + hydrogen atom, [H] | 399.4 |
| C-C | [CH2]O + [CH2]n1ccnc1O | 344.7 |
| O-H | [O]c1nccn1CCO + hydrogen atom, [H] | 319.1 |
| C-N | [CH2]CO + OC1=NC=C[N]1 | 312.3 |

## OCCn1cnnc1

| bond | radicals formed | bond dissociation enthalpy (kJ/mol) |
| --- | --- | --- |
| C-H | OCCn1[c]nnc1 + hydrogen atom, [H] | 495.3 |
| O-H | [O]CCn1cnnc1 + hydrogen atom, [H] | 446.8 |
| C-H | OC[CH]n1cnnc1 + hydrogen atom, [H] | 402.9 |
| C-H | O[CH]Cn1cnnc1 + hydrogen atom, [H] | 401.0 |
| C-O | hydroxyl radical, [OH] + [CH2]Cn1cnnc1 | 399.7 |
| C-N | [CH2]CO + C1=NN=C[N]1 | 374.8 |
| C-C | [CH2]O + [CH2]n1cnnc1 | 345.9 |

## OCCn1cnnn1

| bond | radicals formed | bond dissociation enthalpy (kJ/mol) |
| --- | --- | --- |
| C-H | OCCn1[c]nnn1 + hydrogen atom, [H] | 507.4 |
| O-H | [O]CCn1cnnn1 + hydrogen atom, [H] | 447.5 |
| C-N | [CH2]CO + C1=NN=N[N]1 | 422.1 |
| C-O | hydroxyl radical, [OH] + [CH2]Cn1cnnn1 | 403.1 |
| C-H | OC[CH]n1cnnn1 + hydrogen atom, [H] | 400.7 |
| C-H | O[CH]Cn1cnnn1 + hydrogen atom, [H] | 397.0 |
| C-C | [CH2]O + [CH2]n1cnnn1 | 352.8 |